Electron affinities of radicals, calculated (gas phase, 298.15 K, from a machine-learned potential, ±0.02 eV)

radical: anion; electron affinity (eV)
- COC(=O)[CH]C#CCN: COC(=O)[CH-]C#CCN; 1.987
- COC(=O)CC#CC[NH]: COC(=O)CC#CC[NH-]; 1.120
- COC(=O)[CH]C#CCO: COC(=O)[CH-]C#CCO; 2.184
- COC(=O)CC#CC[O]: COC(=O)CC#CC[O-]; 2.267
- COC(=O)[CH]C#CCS: COC(=O)[CH-]C#CCS; 2.119
- COC(=O)CC#CC[S]: COC(=O)CC#CC[S-]; 2.324